Enthalpies of homolysis (computed, gas phase, 298.15 K, ±0.6 kcal/mol)

COCC1CCC(CC(C)=O)CC1

bond: radicals formed | enthalpy of homolysis (kcal/mol)
C-O: methyl radical ([CH3]) + CC(=O)CC1CCC(C[O])CC1 | 83.2
C-C: COCC1CC[CH]CC1 + [CH2]C(C)=O | 83.8
C-C: [CH2]C1CCC(COC)CC1 + acetyl radical (C[C]=O) | 84.2
C-C: COCC1CCC(C[C]=O)CC1 + methyl radical ([CH3]) | 84.3
C-O: methoxy radical (C[O]) + [CH2]C1CCC(CC(C)=O)CC1 | 86.1
C-C: [CH2]OC + CC(=O)CC1CC[CH]CC1 | 86.2
C-H: COCC1CCC([CH]C(C)=O)CC1 + hydrogen atom ([H]) | 92.3
C-H: CO[CH]C1CCC(CC(C)=O)CC1 + hydrogen atom ([H]) | 95.4
C-H: [CH2]OCC1CCC(CC(C)=O)CC1 + hydrogen atom ([H]) | 95.9
C-H: [CH2]C(=O)CC1CCC(COC)CC1 + hydrogen atom ([H]) | 96.4
C-H: COC[C]1CCC(CC(C)=O)CC1 + hydrogen atom ([H]) | 98.0
C-H: COCC1CC[C](CC(C)=O)CC1 + hydrogen atom ([H]) | 98.2
C-H: COCC1[CH]CC(CC(C)=O)CC1 + hydrogen atom ([H]) | 99.2
C-H: COCC1C[CH]C(CC(C)=O)CC1 + hydrogen atom ([H]) | 99.5

CN(C)c1ccccc1-c1ccccc1

C-N: methyl radical ([CH3]) + C[N]c1ccccc1-c1ccccc1 | 69.4
C-H: [CH2]N(C)c1ccccc1-c1ccccc1 + hydrogen atom ([H]) | 90.9
C-N: C[N]C + [c]1ccccc1-c1ccccc1 | 92.4
C-H: CN(C)c1[c]cccc1-c1ccccc1 + hydrogen atom ([H]) | 111.7
C-H: CN(C)c1c[c]ccc1-c1ccccc1 + hydrogen atom ([H]) | 112.3
C-H: CN(C)c1ccc[c]c1-c1ccccc1 + hydrogen atom ([H]) | 112.3
C-H: CN(C)c1ccccc1-c1c[c]ccc1 + hydrogen atom ([H]) | 112.3
C-H: CN(C)c1ccccc1-c1[c]cccc1 + hydrogen atom ([H]) | 112.7
C-H: CN(C)c1ccccc1-c1cc[c]cc1 + hydrogen atom ([H]) | 112.8
C-H: CN(C)c1cc[c]cc1-c1ccccc1 + hydrogen atom ([H]) | 113.3
C-C: CN(C)c1[c]cccc1 + phenyl radical ([c]1ccccc1) | 114.7